Calculated positions (Å) and forces (eV/Å, ±0.009), a distorted molecule. Atoms in the order of the SMILES, hydrogens last

N#C[C@H](Cc1ccc(F)cc1)c1ccco1

Energy above the relaxed shape: 0.723 eV

26
positions, forces
N 3.259 -0.164 1.148 -4.233 -3.376 -1.477
C 2.325 -0.876 0.831 5.163 4.336 2.042
C 1.180 -1.600 0.415 -1.705 -1.676 -0.846
C 0.830 -1.276 -1.099 -0.698 -0.552 0.925
C 0.348 0.101 -1.347 2.328 0.783 0.301
C -0.934 0.485 -1.124 -2.780 0.236 0.514
C -1.332 1.841 -1.227 -0.202 -1.939 -0.132
C -0.374 2.768 -1.583 -2.630 0.819 0.474
F -0.816 4.033 -1.734 0.325 0.171 -0.063
C 0.916 2.466 -1.758 2.410 -1.693 -0.281
C 1.297 1.101 -1.622 -0.105 1.014 -0.357
C -0.026 -1.389 1.314 2.853 1.266 -0.162
C -0.245 -0.469 2.284 2.136 1.837 0.535
C -1.578 -0.666 2.683 -0.968 -0.130 0.891
C -2.045 -1.709 1.958 0.133 0.092 -0.077
O -1.069 -2.147 1.106 -1.514 -1.048 -0.415
H 1.438 -2.690 0.444 -0.164 0.731 -0.055
H 0.047 -1.972 -1.371 -0.115 -0.312 -0.065
H 1.690 -1.492 -1.684 0.782 -0.211 -0.519
H -1.701 -0.303 -0.849 0.902 1.120 -0.363
H -2.393 2.057 -1.119 0.430 0.389 0.031
H 1.649 3.218 -2.020 -0.122 -0.043 0.071
H 2.353 0.858 -1.761 -0.377 -0.061 0.085
H 0.516 0.311 2.667 -1.524 -1.546 -0.805
H -2.114 -0.168 3.480 0.081 -0.010 -0.259
H -2.959 -2.246 1.923 -0.408 -0.197 0.005